**Bond dissociation enthalpies (computed, isolated molecules, 298.15 K, some bonds left out, machine-learned potential, ±0.5 kcal/mol)**

CC(C)c1ccncc1C(F)(F)F:

bond	radicals formed	bond dissociation enthalpy (kcal/mol)
C-C	[CH3] (methyl radical) + C[CH]c1ccncc1C(F)(F)F	77.0
C-H	C[C](C)c1ccncc1C(F)(F)F + [H] (hydrogen atom)	91.4
C-C	C[CH]C (isopropyl radical) + FC(F)(F)c1[c]ccnc1	101.6
C-H	[CH2]C(C)c1ccncc1C(F)(F)F + [H] (hydrogen atom)	101.7
C-H	CC(C)c1c[c]ncc1C(F)(F)F + [H] (hydrogen atom)	107.8
C-H	CC(C)c1ccn[c]c1C(F)(F)F + [H] (hydrogen atom)	107.8
C-C	CC(C)c1[c]cncc1 + F[C](F)F	108.8
C-H	CC(C)c1[c]cncc1C(F)(F)F + [H] (hydrogen atom)	112.8
C-F	CC(C)c1ccncc1[C](F)F + [F] (fluorine atom)	120.9

O=c1cc(S)[nH]c(=O)[nH]1:

bond	radicals formed	bond dissociation enthalpy (kcal/mol)
S-H	O=c1cc([S])[nH]c(=O)[nH]1 + [H] (hydrogen atom)	80.0
C-S	O=c1c[c][nH]c(=O)[nH]1 + [SH] (sulfanyl radical)	88.0
N-H	O=C1C=C(S)[N]C(=O)N1 + [H] (hydrogen atom)	97.2
C-H	O=c1[c]c(S)[nH]c(=O)[nH]1 + [H] (hydrogen atom)	119.4
N-H	O=C1C=C(S)NC(=O)[N]1 + [H] (hydrogen atom)	121.8

CC(C)OC(N(CCl)c1ncon1)S(=O)(=O)Nc1ccnnn1:

bond	radicals formed	bond dissociation enthalpy (kcal/mol)
N-S	CC(C)OC(N(CCl)c1ncon1)[S](=O)=O + [NH]c1ccnnn1	63.6
C-S	CC(C)O[CH]N(CCl)c1ncon1 + O=[S](=O)Nc1ccnnn1	66.3
C-N	CC(C)O[CH]S(=O)(=O)Nc1ccnnn1 + ClC[N]c1ncon1	77.2
C-Cl	[CH2]N(c1ncon1)C(OC(C)C)S(=O)(=O)Nc1ccnnn1 + [Cl] (chlorine atom)	77.9
C-N	CC(C)OC([N]c1ncon1)S(=O)(=O)Nc1ccnnn1 + [CH2]Cl	80.9
C-O	CC(C)[O] + O=S(=O)([CH]N(CCl)c1ncon1)Nc1ccnnn1	85.5
C-C	[CH3] (methyl radical) + C[CH]OC(N(CCl)c1ncon1)S(=O)(=O)Nc1ccnnn1	87.5
C-H	CC(C)O[C](N(CCl)c1ncon1)S(=O)(=O)Nc1ccnnn1 + [H] (hydrogen atom)	92.1
C-H	CC(C)OC(N([CH]Cl)c1ncon1)S(=O)(=O)Nc1ccnnn1 + [H] (hydrogen atom)	96.1
C-H	C[C](C)OC(N(CCl)c1ncon1)S(=O)(=O)Nc1ccnnn1 + [H] (hydrogen atom)	96.9
C-H	[CH2]C(C)OC(N(CCl)c1ncon1)S(=O)(=O)Nc1ccnnn1 + [H] (hydrogen atom)	102.9
N-H	CC(C)OC(N(CCl)c1ncon1)S(=O)(=O)[N]c1ccnnn1 + [H] (hydrogen atom)	105.3
C-N	CC(C)OC(N(CCl)c1ncon1)S([NH])(=O)=O + [c]1ccnnn1	105.4
C-H	CC(C)OC(N(CCl)c1ncon1)S(=O)(=O)Nc1c[c]nnn1 + [H] (hydrogen atom)	106.6
C-N	CC(C)OC([N]CCl)S(=O)(=O)Nc1ccnnn1 + [c]1ncon1	108.6
C-H	CC(C)OC(N(CCl)c1ncon1)S(=O)(=O)Nc1[c]cnnn1 + [H] (hydrogen atom)	110.3
C-H	CC(C)OC(N(CCl)c1n[c]on1)S(=O)(=O)Nc1ccnnn1 + [H] (hydrogen atom)	119.4

CC(=O)CBCCCl:

bond	radicals formed	bond dissociation enthalpy (kcal/mol)
C-C	C[C]=O (acetyl radical) + [CH2]BCCCl	77.7
C-C	[CH2]BCC(C)=O + [CH2]Cl	81.0
C-C	[CH3] (methyl radical) + O=[C]CBCCCl	84.5
C-Cl	[CH2]CBCC(C)=O + [Cl] (chlorine atom)	84.9
C-H	CC(=O)[CH]BCCCl + [H] (hydrogen atom)	92.4
C-H	CC(=O)CB[CH]CCl + [H] (hydrogen atom)	92.5
C-H	CC(=O)CBC[CH]Cl + [H] (hydrogen atom)	94.7
C-H	[CH2]C(=O)CBCCCl + [H] (hydrogen atom)	96.7
C-B	[CH2]C(C)=O + [BH]CCCl	99.1
C-B	[BH]CC(C)=O + [CH2]CCl	103.4
B-H	CC(=O)C[B]CCCl + [H] (hydrogen atom)	104.4

CCOC1CCN(CCCc2ccccn2)CO1:

bond	radicals formed	bond dissociation enthalpy (kcal/mol)
C-C	[CH2]CN1CCC(OCC)OC1 + [CH2]c1ccccn1	78.3
C-N	CCOC1CC[N]CO1 + [CH2]CCc1ccccn1	80.6
C-C	[CH2]N1CCC(OCC)OC1 + [CH2]Cc1ccccn1	81.7
C-O	[CH2]C (ethyl radical) + [O]C1CCN(CCCc2ccccn2)CO1	84.1
C-C	[CH3] (methyl radical) + [CH2]OC1CCN(CCCc2ccccn2)CO1	88.2
C-H	CCOC1CCN(CC[CH]c2ccccn2)CO1 + [H] (hydrogen atom)	88.4
C-O	CC[O] + [CH]1CCN(CCCc2ccccn2)CO1	88.9
C-H	CCOC1CCN([CH]CCc2ccccn2)CO1 + [H] (hydrogen atom)	92.4
C-H	CCOC1CCN(CCCc2ccccn2)[CH]O1 + [H] (hydrogen atom)	92.4
C-H	CCOC1C[CH]N(CCCc2ccccn2)CO1 + [H] (hydrogen atom)	92.5
C-H	CCO[C]1CCN(CCCc2ccccn2)CO1 + [H] (hydrogen atom)	94.2
C-H	C[CH]OC1CCN(CCCc2ccccn2)CO1 + [H] (hydrogen atom)	94.8
C-H	CCOC1CCN(C[CH]Cc2ccccn2)CO1 + [H] (hydrogen atom)	99.1
C-C	[CH2]CCN1CCC(OCC)OC1 + [c]1ccccn1	99.9
C-H	CCOC1[CH]CN(CCCc2ccccn2)CO1 + [H] (hydrogen atom)	101.4
C-H	[CH2]COC1CCN(CCCc2ccccn2)CO1 + [H] (hydrogen atom)	102.5
C-H	CCOC1CCN(CCCc2ccc[c]n2)CO1 + [H] (hydrogen atom)	105.8
C-H	CCOC1CCN(CCCc2c[c]ccn2)CO1 + [H] (hydrogen atom)	111.8
C-H	CCOC1CCN(CCCc2cc[c]cn2)CO1 + [H] (hydrogen atom)	112.4
C-H	CCOC1CCN(CCCc2[c]cccn2)CO1 + [H] (hydrogen atom)	112.7

CSc1ccc(S)nc1:

bond	radicals formed	bond dissociation enthalpy (kcal/mol)
C-S	[CH3] (methyl radical) + [S]c1ccc(S)nc1	65.5
S-H	CSc1ccc([S])nc1 + [H] (hydrogen atom)	83.4
C-S	CSc1cc[c]nc1 + [SH] (sulfanyl radical)	84.9
C-S	C[S] + Sc1cc[c]cn1	86.7
C-H	[CH2]Sc1ccc(S)nc1 + [H] (hydrogen atom)	93.9
C-H	CSc1[c]nc(S)cc1 + [H] (hydrogen atom)	106.7
C-H	CSc1[c]cc(S)nc1 + [H] (hydrogen atom)	111.8
C-H	CSc1c[c]c(S)nc1 + [H] (hydrogen atom)	113.2